Calculated geometry (isolated molecules, Å, at the energy minimum):

27
C10H15NO
N 1.311 0.129 1.185
H -2.990 0.444 -0.454
H 0.574 1.570 -0.064
C -2.063 -2.738 -1.720
H -1.284 0.840 1.338
H 0.029 1.177 -2.559
C 1.527 0.956 2.241
H 3.194 1.091 3.548
O 1.067 2.084 2.291
H 1.777 0.328 4.252
H 1.635 -0.820 1.240
H -1.171 -0.799 0.693
C 0.818 -0.258 -1.167
C 0.429 0.499 0.094
C -1.948 0.637 -0.709
C -0.096 0.116 -2.329
C -1.036 0.258 0.450
C -1.574 -0.124 -1.990
H -1.854 1.707 -0.912
H -2.260 -3.776 -1.615
H -2.186 0.250 -2.813
C -1.851 -1.557 -1.850
H 1.857 -0.041 -1.420
H 0.176 -0.447 -3.221
C 2.383 0.395 3.351
H 2.795 -0.586 3.123
H 0.742 -1.334 -0.982

Structure: C#C[C@H]1CC[C@@H](NC(C)=O)CC1